Reaction enthalpies from bond strengths (computed, isolated molecules, 298.15 K, bond dissociation enthalpies in kJ/mol, ±1.9 kJ/mol):

CCCC=CF + F → CCCF + C=CF; broken C-C in CCCC=CF 436.7, F-H in F 570.3; formed C-F in CCCF 474.0, C-H in C=CF 482.2; ΔH 1007.0 - 956.2 = 50.8 kJ/mol

CCCC=CN + C → CCC=CN + CC; broken C-C in CCCC=CN 296.6, C-H in C 438.0; formed C-C in CCC=CN 298.6, C-H in CC 422.8; ΔH 734.6 - 721.4 = 13.2 kJ/mol

CCCC=CSC + Br → CSC=CBr + CCC; broken C-C in CCCC=CSC 424.1, Br-H in Br 364.7; formed C-Br in CSC=CBr 339.2, C-H in CCC 424.1; ΔH 788.8 - 763.3 = 25.5 kJ/mol

CCCC=C[N+](=O)[O-] + CCl → CCCC + O=[N+]([O-])C=CCl; broken C-C in CCCC=C[N+](=O)[O-] 438.9, C-Cl in CCl 349.7; formed C-C in CCCC 373.9, C-Cl in O=[N+]([O-])C=CCl 396.4; ΔH 788.6 - 770.3 = 18.3 kJ/mol